## Computed electron affinities of radicals (isolated molecules, 298.15 K, machine-learned potential, ±0.02 eV)

| radical | anion | electron affinity (eV) |
| --- | --- | --- |
| [O]c1cc2ccccc2[nH]1 | [O-]c1cc2ccccc2[nH]1 | 2.061 |
| N#C[C](Cl)Cc1cccs1 | N#C[C-](Cl)Cc1cccs1 | 2.070 |
| CCc1cccc(NC(=O)[CH]CO)c1 | CCc1cccc(NC(=O)[CH-]CO)c1 | 2.124 |
| OC1=Cc2ccccc2[N]1 | Oc1cc2ccccc2[n-]1 | 2.369 |
| [CH2]C(=O)NC(=O)C(=O)C1CCC1 | [CH2-]C(=O)NC(=O)C(=O)C1CCC1 | 2.441 |
| CC(=O)NC(=O)C(=O)[C]1CCC1 | CC(=O)NC(=O)C(=O)[C-]1CCC1 | 2.501 |
| CCc1cccc([N]C(=O)CCO)c1 | CCc1cccc([N-]C(=O)CCO)c1 | 2.984 |
| [NH]c1ncc(Br)nn1 | [NH-]c1ncc(Br)nn1 | 3.037 |
| CC(=O)[N]C(=O)C(=O)C1CCC1 | CC(=O)[N-]C(=O)C(=O)C1CCC1 | 3.612 |